# Deprotonation enthalpies, calculated (isolated molecules, 298.15 K, ±1.8 kJ/mol)

## O=C(O)CNCF

ion formed,atom,deprotonation enthalpy (kJ/mol)
O=C([O-])CNCF,O,1411
O=C(O)[CH-]NCF,C,1525

## O=C(O)CNCc1ccccc1

ion formed,atom,deprotonation enthalpy (kJ/mol)
O=C([O-])CNCc1ccccc1,O,1416
O=C(O)[CH-]NCc1ccccc1,C,1526

## O=C(O)CNCl

ion formed,atom,deprotonation enthalpy (kJ/mol)
O=C([O-])CNCl,O,1392